**Electron affinities of radicals, computed (gas phase, 298.15 K, from a machine-learned potential, ±1.8 kJ/mol)**

radical: anion; electron affinity (kJ/mol)
- [C]#CCC1OC1Cl: [C-]#CCC1OC1Cl; 317.3